Calculated electron affinities of radicals (isolated molecules, 298.15 K, ±2 kJ/mol)

radical	anion	electron affinity (kJ/mol)
[CH2]C(=O)N=CC(=O)OC	[CH2-]C(=O)N=CC(=O)OC	238.9
COC(=O)[CH]C(=O)N=CC=O	COC(=O)[CH-]C(=O)N=CC=O	316.0